## Computed reaction enthalpies from bond strengths (gas phase, 298.15 K, bond dissociation enthalpies in kcal/mol, from a machine-learned potential, ±0.5 kcal/mol)

CSCOC(=O)CC=O + N (ammonia) → NC=O (formamide) + CSCOC(C)=O
Broken: C-C in CSCOC(=O)CC=O 78.2, N-H in N (ammonia) 107.2
Formed: C-N in NC=O (formamide) 99.4, C-H in CSCOC(C)=O 98.5
ΔH = 185.4 - 197.9 = -12.5 kcal/mol